Conformers, computed (isolated molecules, atoms numbered as in the SMILES, hydrogens last, ±0.004 eV):

OB(O)CO[SiH2]C1CCC1

{"conformer": "1", "shape": "H11-O1-B2-O3 180°; O1-B2-O3-H12 0°; O1-B2-C4-O5 0°; B2-C4-O5-Si6 178°; C4-O5-Si6-C7 179°; hydrogen bond O1-H···O5 2.14 Å", "energy_above_the_lowest_ev": 0.000}
{"conformer": "2", "shape": "H11-O1-B2-O3 0°; O1-B2-O3-H12 180°; O1-B2-C4-O5 180°; B2-C4-O5-Si6 176°; C4-O5-Si6-C7 61°; hydrogen bond O3-H···O5 2.13 Å", "energy_above_the_lowest_ev": 0.005}
{"conformer": "3", "shape": "H11-O1-B2-O3 -180°; O1-B2-O3-H12 -180°; O1-B2-C4-O5 2°; B2-C4-O5-Si6 -172°; C4-O5-Si6-C7 179°; hydrogen bond O1-H···O5 2.13 Å", "energy_above_the_lowest_ev": 0.111}
{"conformer": "4", "shape": "H11-O1-B2-O3 180°; O1-B2-O3-H12 -180°; O1-B2-C4-O5 2°; B2-C4-O5-Si6 -171°; C4-O5-Si6-C7 -60°; hydrogen bond O1-H···O5 2.13 Å", "energy_above_the_lowest_ev": 0.116}
{"conformer": "5", "shape": "H11-O1-B2-O3 -1°; O1-B2-O3-H12 1°; O1-B2-C4-O5 -180°; B2-C4-O5-Si6 -91°; C4-O5-Si6-C7 65°", "energy_above_the_lowest_ev": 0.352}

CP(C)c1c(COC(F)(F)F)nsc1B(O)O

{"conformer": "1", "shape": "C1-P2-C4-C5 -33°; C4-C5-C6-O7 -64°; C5-C6-O7-C8 -174°; C6-O7-C8-F9 61°; S13-C14-B15-O16 -7°", "energy_above_the_lowest_ev": 0.000}
{"conformer": "2", "shape": "C1-P2-C4-C5 -63°; C4-C5-C6-O7 -84°; C5-C6-O7-C8 -175°; C6-O7-C8-F9 -59°; S13-C14-B15-O16 -174°", "energy_above_the_lowest_ev": 0.208}
{"conformer": "3", "shape": "C1-P2-C4-C5 112°; C4-C5-C6-O7 -67°; C5-C6-O7-C8 175°; C6-O7-C8-F9 59°; S13-C14-B15-O16 -149°", "energy_above_the_lowest_ev": 0.315}
{"conformer": "4", "shape": "C1-P2-C4-C5 -112°; C4-C5-C6-O7 59°; C5-C6-O7-C8 81°; C6-O7-C8-F9 59°; S13-C14-B15-O16 -27°", "energy_above_the_lowest_ev": 0.340}
{"conformer": "5", "shape": "C1-P2-C4-C5 66°; C4-C5-C6-O7 137°; C5-C6-O7-C8 179°; C6-O7-C8-F9 -60°; S13-C14-B15-O16 130°", "energy_above_the_lowest_ev": 0.511}

CC(C)OC(=O)Oc1nnn[nH]1

{"conformer": "1", "shape": "C1-C2-O4-C5 -157°; C2-O4-C5-O6 1°; O4-C5-O7-C8 -180°; C5-O7-C8-N9 -179°", "energy_above_the_lowest_ev": 0.000}
{"conformer": "2", "shape": "C1-C2-O4-C5 64°; C2-O4-C5-O6 0°; O4-C5-O7-C8 -180°; C5-O7-C8-N9 180°", "energy_above_the_lowest_ev": 0.094}
{"conformer": "3", "shape": "C1-C2-O4-C5 -79°; C2-O4-C5-O6 177°; O4-C5-O7-C8 179°; C5-O7-C8-N9 -178°", "energy_above_the_lowest_ev": 0.120}
{"conformer": "4", "shape": "C1-C2-O4-C5 -79°; C2-O4-C5-O6 -10°; O4-C5-O7-C8 -23°; C5-O7-C8-N9 -59°", "energy_above_the_lowest_ev": 0.198}

CC(C)/C(=C/P(C)C)C1CC1

{"conformer": "1", "shape": "C1-C2-C4-C5 7°; C4-C5-P6-C7 118°; C2-C4-C9-C10 51°", "energy_above_the_lowest_ev": 0.000}
{"conformer": "2", "shape": "C1-C2-C4-C5 -114°; C4-C5-P6-C7 62°; C2-C4-C9-C10 -147°", "energy_above_the_lowest_ev": 0.008}
{"conformer": "3", "shape": "C1-C2-C4-C5 17°; C4-C5-P6-C7 133°; C2-C4-C9-C10 147°", "energy_above_the_lowest_ev": 0.025}
{"conformer": "4", "shape": "C1-C2-C4-C5 -59°; C4-C5-P6-C7 61°; C2-C4-C9-C10 -142°", "energy_above_the_lowest_ev": 0.035}
{"conformer": "5", "shape": "C1-C2-C4-C5 -114°; C4-C5-P6-C7 139°; C2-C4-C9-C10 -145°", "energy_above_the_lowest_ev": 0.039}

OB(O)c1cncn1/C=C\c1ncsn1

{"conformer": "1", "shape": "H16-O1-B2-O3 -1°; O1-B2-O3-H17 177°; O1-B2-C4-C5 171°; C7-N8-C9-C10 42°; C9-C10-C11-N12 -170°", "energy_above_the_lowest_ev": 0.000}
{"conformer": "2", "shape": "H16-O1-B2-O3 1°; O1-B2-O3-H17 0°; O1-B2-C4-C5 -178°; C7-N8-C9-C10 -42°; C9-C10-C11-N12 -16°", "energy_above_the_lowest_ev": 0.113}
{"conformer": "3", "shape": "H16-O1-B2-O3 -172°; O1-B2-O3-H17 -174°; O1-B2-C4-C5 -152°; C7-N8-C9-C10 51°; C9-C10-C11-N12 21°", "energy_above_the_lowest_ev": 0.117}

CS[C@H](Sc1cnsc1)c1nncnc1NCc1oncc1C#N

{"conformer": "1", "shape": "C1-S2-C3-S4 -71°; S2-C3-S4-C5 162°; C3-S4-C5-C6 -89°; S2-C3-C10-N11 -127°; N14-C15-N16-C17 12°", "energy_above_the_lowest_ev": 0.000}
{"conformer": "2", "shape": "C1-S2-C3-S4 -74°; S2-C3-S4-C5 -166°; C3-S4-C5-C6 -51°; S2-C3-C10-N11 -117°; N14-C15-N16-C17 -9°", "energy_above_the_lowest_ev": 0.019}
{"conformer": "3", "shape": "C1-S2-C3-S4 -178°; S2-C3-S4-C5 -66°; C3-S4-C5-C6 -91°; S2-C3-C10-N11 -136°; N14-C15-N16-C17 -10°", "energy_above_the_lowest_ev": 0.019}
{"conformer": "4", "shape": "C1-S2-C3-S4 -166°; S2-C3-S4-C5 -159°; C3-S4-C5-C6 -72°; S2-C3-C10-N11 -126°; N14-C15-N16-C17 -1°", "energy_above_the_lowest_ev": 0.027}
{"conformer": "5", "shape": "C1-S2-C3-S4 -170°; S2-C3-S4-C5 79°; C3-S4-C5-C6 93°; S2-C3-C10-N11 -120°; N14-C15-N16-C17 -4°", "energy_above_the_lowest_ev": 0.034}